Vibrations, calculated (gas phase, harmonic)

N#Cc1ccc([C@H](O)C(=O)CCF)cc1, C11H10FNO2:

Harmonic vibrations (cm^-1): 17, 39, 55, 59, 109, 130, 139, 204, 224, 260, 313, 328, 390, 408, 432, 480, 486, 525, 551, 562, 591, 652, 670, 738, 775, 821, 861, 869, 874, 906, 943, 983, 997, 1040, 1061, 1094, 1119, 1139, 1180, 1196, 1219, 1227, 1242, 1269, 1280, 1312, 1330, 1368, 1380, 1417, 1427, 1444, 1474, 1526, 1546, 1616, 1659, 1762, 2281, 3020, 3072, 3075, 3129, 3139, 3183, 3202, 3211, 3216, 3700
Zero-point energy: 5.204 eV
Entropy at 298.15 K (vibrations below 60 cm^-1 counted as 60): 497.6 J/(mol K)
Rotational constants (GHz): 1.103, 0.328, 0.284

N#Cc1ccc([C@H](O)C(=O)Cc2ccco2)cc1, C14H11NO3:

Harmonic vibrations (cm^-1): 16, 37, 46, 61, 74, 83, 123, 132, 210, 227, 274, 315, 320, 362, 408, 416, 446, 474, 513, 543, 552, 580, 610, 617, 651, 687, 730, 745, 754, 769, 825, 842, 852, 857, 884, 887, 900, 929, 964, 978, 993, 1031, 1040, 1096, 1113, 1132, 1164, 1178, 1196, 1198, 1218, 1227, 1244, 1261, 1293, 1312, 1325, 1333, 1371, 1422, 1428, 1445, 1454, 1546, 1548, 1615, 1645, 1659, 1770, 2281, 3023, 3059, 3115, 3190, 3194, 3209, 3212, 3257, 3269, 3295, 3695
Zero-point energy: 5.998 eV
Entropy at 298.15 K (vibrations below 60 cm^-1 counted as 60): 532.4 J/(mol K)
Rotational constants (GHz): 0.676, 0.270, 0.215

N#Cc1ccc(CC(=O)[C@H](O)CCl)cc1, C11H10ClNO2:

Harmonic vibrations (cm^-1): 25, 37, 61, 68, 93, 120, 146, 200, 221, 268, 314, 352, 400, 407, 424, 449, 471, 512, 542, 548, 574, 641, 656, 705, 726, 744, 828, 838, 859, 881, 918, 957, 978, 995, 1013, 1042, 1114, 1131, 1139, 1200, 1201, 1217, 1226, 1252, 1271, 1301, 1320, 1324, 1347, 1355, 1419, 1445, 1470, 1472, 1546, 1612, 1658, 1769, 2281, 3042, 3074, 3112, 3138, 3184, 3186, 3188, 3209, 3211, 3763
Zero-point energy: 5.157 eV
Entropy at 298.15 K (vibrations below 60 cm^-1 counted as 60): 501.1 J/(mol K)
Rotational constants (GHz): 0.938, 0.338, 0.307

N#Cc1ccc(CC(=O)[C@H](O)CN)cc1, C11H12N2O2:

Harmonic vibrations (cm^-1): 31, 44, 58, 74, 113, 123, 146, 221, 246, 284, 295, 316, 362, 408, 410, 453, 479, 537, 548, 558, 577, 633, 656, 671, 724, 737, 818, 835, 854, 862, 893, 920, 954, 978, 987, 996, 1042, 1071, 1116, 1137, 1142, 1182, 1199, 1216, 1226, 1250, 1265, 1297, 1322, 1337, 1352, 1364, 1410, 1444, 1444, 1471, 1507, 1545, 1611, 1657, 1663, 1762, 2280, 3051, 3060, 3078, 3114, 3146, 3184, 3193, 3208, 3211, 3506, 3606, 3650
Zero-point energy: 5.897 eV
Entropy at 298.15 K (vibrations below 60 cm^-1 counted as 60): 497.0 J/(mol K)
Rotational constants (GHz): 1.149, 0.360, 0.342